Conformers, computed (gas phase, atoms numbered as in the SMILES, hydrogens last, machine-learned potential, ±0.4 kJ/mol)

**CCc1cccc2cc(C(C)=O)[nH]c12**

conformer	shape	ΔE (kJ/mol)
1	C1-C2-C3-C4 -103°; C8-C9-C10-C11 -1°	0.0
2	C1-C2-C3-C4 0°; C8-C9-C10-C11 0°	1.3

**CCc1cccc2cc(CN)[nH]c12**

conformer	shape	ΔE (kJ/mol)
1	C1-C2-C3-C4 -102°; C8-C9-C10-N11 143°; C9-C10-N11-H25 172°	0.0
2	C1-C2-C3-C4 -102°; C8-C9-C10-N11 -144°; C9-C10-N11-H25 71°	0.1
3	C1-C2-C3-C4 -1°; C8-C9-C10-N11 -143°; C9-C10-N11-H25 70°	1.8
4	C1-C2-C3-C4 -102°; C8-C9-C10-N11 -101°; C9-C10-N11-H25 -60°	9.4
5	C1-C2-C3-C4 103°; C8-C9-C10-N11 -96°; C9-C10-N11-H25 57°	9.6